Calculated positions (Å), relaxed molecules. Atoms in no particular order

atom x y z
H1 -2.147 -2.687 -1.150
H2 0.702 -2.361 0.411
H3 0.885 4.099 3.709
H4 -0.087 0.000 1.533
C5 0.649 2.823 1.850
C6 0.108 0.277 -0.652
H7 -1.805 -1.699 0.286
P8 -0.250 -1.248 -1.567
C9 0.489 1.989 0.708
H10 0.531 1.515 -2.312
C11 0.127 0.626 0.686
H12 0.635 -3.426 -1.007
C13 0.848 -2.413 -0.667
C14 -1.857 -1.695 -0.802
C15 0.773 3.496 2.843
H16 1.886 -2.185 -0.899
N17 0.684 2.463 -0.529
H18 -2.619 -0.987 -1.120
N19 0.447 1.413 -1.316

Bonds of each atom but hydrogen, with their lengths:
C5: C9 1.423, C15 1.206
C6: P8 1.814, C11 1.383, N19 1.359
P8: C6 1.814, C13 1.837, C14 1.835
C9: C5 1.423, C11 1.410, N17 1.339
C11: H4 1.075, C6 1.383, C9 1.410
C13: H2 1.089, P8 1.837, H12 1.090, H16 1.088
C14: H1 1.091, H7 1.089, P8 1.835, H18 1.088
C15: H3 1.061, C5 1.206
N17: C9 1.339, N19 1.333
N19: C6 1.359, H10 1.005, N17 1.333

Triple bond: C5#C15
Aromatic bonds: C6:C11, C6:N19, C9:C11, C9:N17, N17:N19

SMILES: C#Cc1cc(P(C)C)[nH]n1

Atoms in the order of the SMILES: C15, C5, C9, C11, C6, P8, C13, C14, N19, N17

atom x y z
C1 -1.686 1.012 -0.144
H2 -0.385 3.220 -0.698
H3 3.690 -1.150 -2.130
N4 1.539 2.622 -0.643
C5 -2.461 -0.178 0.193
C6 2.461 1.565 -0.495
C7 -4.639 -1.169 0.624
H8 -4.321 0.889 0.135
C9 -1.871 -1.430 0.410
C10 -4.014 -2.383 0.833
C11 -2.641 -2.537 0.730
H12 -0.800 -1.548 0.323
H13 -2.269 1.903 -0.359
H14 0.295 0.265 0.006
C15 4.238 0.525 0.766
C16 2.612 0.598 -1.489
H17 3.187 2.295 1.382
C18 -3.851 -0.071 0.302
H19 -2.198 -3.507 0.897
C20 -0.346 1.110 -0.207
C21 3.292 1.531 0.625
C22 4.370 -0.435 -0.228
H23 4.875 0.488 1.638
C24 3.568 -0.402 -1.360
Cl25 5.555 -1.687 -0.055
C26 0.287 2.377 -0.541
H27 1.986 0.641 -2.370
H28 -5.712 -1.092 0.712
F29 -4.762 -3.452 1.141

Bonds of each atom but hydrogen, with their lengths:
C1: C5 1.460, H13 1.086, C20 1.345
N4: C6 1.410, C26 1.280
C5: C1 1.460, C9 1.401, C18 1.398
C6: N4 1.410, C16 1.395, C21 1.395
C7: C10 1.381, C18 1.389, H28 1.079
C9: C5 1.401, C11 1.386, H12 1.081
C10: C7 1.381, C11 1.385, F29 1.341
C11: C9 1.386, C10 1.385, H19 1.079
C15: C21 1.388, C22 1.388, H23 1.081
C16: C6 1.395, C24 1.389, H27 1.082
C18: C5 1.398, C7 1.389, H8 1.082
C20: C1 1.345, H14 1.082, C26 1.455
C21: C6 1.395, C15 1.388, H17 1.081
C22: C15 1.388, C24 1.388, Cl25 1.733
C24: H3 1.080, C16 1.389, C22 1.388
Cl25: C22 1.733
C26: H2 1.089, N4 1.280, C20 1.455
F29: C10 1.341

Double bonds: C1=C20, N4=C26
Aromatic bonds: C5:C9, C5:C18, C6:C16, C6:C21, C7:C10, C7:C18, C9:C11, C10:C11, C15:C21, C15:C22, C16:C24, C22:C24

SMILES: Fc1ccc(/C=C/C=N\c2ccc(Cl)cc2)cc1

Atoms in the order of the SMILES: F29, C10, C7, C18, C5, C1, C20, C26, N4, C6, C21, C15, C22, Cl25, C24, C16, C9, C11